# Computed conformers of C[C@]1(S(C)(=O)=O)C[C@H]2OC[C@](Br)(CCO)[C@@H]2C1 (gas phase, atoms numbered as in the SMILES, hydrogens last, from a machine-learned potential, ±0.4 kJ/mol)

| conformer | shape | energy above the lowest (kJ/mol) |
| --- | --- | --- |
| 1 | C1-C2-S3-C4 -65°; C10-C11-C13-C14 65°; C11-C13-C14-O15 -168°; C13-C14-O15-H33 -170° | 0.00 |
| 2 | C1-C2-S3-C4 175°; C10-C11-C13-C14 69°; C11-C13-C14-O15 -59°; C13-C14-O15-H33 173° | 0.17 |
| 3 | C1-C2-S3-C4 -66°; C10-C11-C13-C14 65°; C11-C13-C14-O15 92°; C13-C14-O15-H33 -63° | 0.46 |
| 4 | C1-C2-S3-C4 55°; C10-C11-C13-C14 64°; C11-C13-C14-O15 -169°; C13-C14-O15-H33 -171° | 0.97 |
| 5 | C1-C2-S3-C4 55°; C10-C11-C13-C14 172°; C11-C13-C14-O15 158°; C13-C14-O15-H33 167° | 1.30 |